Relaxed molecules, calculated positions (Å). Atoms in no particular order

H1: at (0.422, 1.165, -2.982)
H2: at (0.340, -2.428, 0.128)
N3: at (0.469, -1.632, 0.738)
H4: at (-1.356, 0.958, 2.002)
H5: at (1.646, -0.086, -1.190)
H6: at (0.371, -1.074, -1.898)
C7: at (-0.009, 1.050, -1.989)
H8: at (0.210, 1.945, -1.412)
C9: at (-0.289, 0.764, 2.122)
C10: at (-0.013, -0.430, 0.080)
H11: at (-1.088, 0.962, -2.092)
H12: at (1.459, -1.539, 0.924)
H13: at (0.167, 1.605, 2.636)
H14: at (-1.705, -1.049, 0.717)
C15: at (0.565, -0.180, -1.303)
O16: at (0.354, 0.675, 0.863)
H17: at (-0.145, -0.142, 2.710)
O18: at (-1.401, -0.563, -0.055)

Bonds of each atom but hydrogen, with their lengths:
N3: H2 1.011, C10 1.453, H12 1.012
C7: H1 1.089, H8 1.087, H11 1.087, C15 1.521
C9: H4 1.091, H13 1.086, O16 1.416, H17 1.090
C10: N3 1.453, C15 1.520, O16 1.403, O18 1.401
C15: H5 1.091, H6 1.091, C7 1.521, C10 1.520
O16: C9 1.416, C10 1.403
O18: C10 1.401, H14 0.962

SMILES: CC[C@](N)(O)OC

Atoms in the order of the SMILES: C7, C15, C10, N3, O18, O16, C9

H1: at (-1.719, 0.001, 0.404)
Cl2: at (0.438, -2.152, 0.145)
C3: at (0.351, -0.432, 0.108)
N4: at (2.379, 0.774, 0.708)
C5: at (-0.909, 0.265, -0.274)
H6: at (-0.756, 1.341, -0.230)
N7: at (1.425, 0.206, 0.426)
H8: at (-1.209, -0.003, -1.287)

Bonds of each atom but hydrogen, with their lengths:
Cl2: C3 1.723
C3: Cl2 1.723, C5 1.490, N7 1.289
N4: N7 1.146
C5: H1 1.089, C3 1.490, H6 1.088, H8 1.090
N7: C3 1.289, N4 1.146

Double bonds: C3=N7, N4=N7

SMILES: CC(Cl)=[N+]=[N-]

Atoms in the order of the SMILES: C5, C3, Cl2, N7, N4

H1: at (-1.689, -0.078, -1.842)
C2: at (2.488, -1.006, 0.607)
H3: at (-2.107, 2.354, -1.813)
C4: at (1.819, -1.073, -0.740)
H5: at (2.547, -1.430, -1.470)
C6: at (-0.586, -1.611, 0.094)
H7: at (1.553, -0.048, -1.017)
C8: at (-1.672, 1.873, -0.949)
H9: at (3.411, -0.402, 0.630)
C10: at (-0.876, -0.135, 0.144)
H11: at (-0.555, 2.571, 2.170)
C12: at (-1.435, 0.504, -0.964)
O13: at (2.092, -1.555, 1.605)
C14: at (-1.352, 2.623, 0.178)
O15: at (0.564, -2.918, -1.537)
H16: at (-0.332, -1.973, 1.092)
H17: at (-0.127, 0.136, 2.133)
C18: at (-0.560, 0.624, 1.270)
H19: at (-1.439, -2.177, -0.273)
C20: at (-0.799, 1.995, 1.289)
C21: at (0.591, -1.962, -0.798)
H22: at (-1.539, 3.688, 0.194)

Bonds of each atom but hydrogen, with their lengths:
C2: C4 1.505, H9 1.103, O13 1.206
C4: C2 1.505, H5 1.091, H7 1.095, C21 1.517
C6: C10 1.505, H16 1.092, H19 1.087, C21 1.518
C8: H3 1.080, C12 1.389, C14 1.391
C10: C6 1.505, C12 1.396, C18 1.394
C12: H1 1.084, C8 1.389, C10 1.396
O13: C2 1.206
C14: C8 1.391, C20 1.391, H22 1.081
O15: C21 1.209
C18: C10 1.394, H17 1.082, C20 1.392
C20: H11 1.080, C14 1.391, C18 1.392
C21: C4 1.517, C6 1.518, O15 1.209

Double bonds: C2=O13, O15=C21
Aromatic bonds: C8:C12, C8:C14, C10:C12, C10:C18, C14:C20, C18:C20

SMILES: O=CCC(=O)Cc1ccccc1

Atoms in the order of the SMILES: O13, C2, C4, C21, O15, C6, C10, C18, C20, C14, C8, C12

H1: at (-1.170, -2.865, -2.191)
H2: at (2.149, 0.136, -1.725)
C3: at (0.153, 1.579, 2.009)
H4: at (-1.141, -2.340, -4.573)
C5: at (-1.505, -1.874, -2.515)
O6: at (0.603, 0.937, -2.716)
H7: at (1.746, -1.045, 3.427)
O8: at (1.006, 1.213, 4.259)
C9: at (0.535, 2.500, 4.615)
H10: at (-0.855, 0.363, -3.934)
H11: at (-0.548, 2.569, 4.501)
H12: at (-0.211, 2.570, 2.231)
C13: at (-0.008, 1.063, 0.726)
C14: at (0.446, -0.209, 0.392)
H15: at (0.728, -1.732, -1.054)
C16: at (-0.868, -1.564, -3.859)
H17: at (-0.498, 1.672, -0.024)
H18: at (1.014, 3.275, 4.015)
C19: at (1.061, 0.165, -1.903)
C20: at (0.790, 0.811, 2.981)
C21: at (1.256, -0.464, 2.659)
H22: at (-1.787, -1.147, -0.522)
C23: at (0.250, -0.747, -1.012)
H24: at (-1.590, 0.124, -1.706)
H25: at (-2.584, -1.934, -2.662)
H26: at (0.799, 2.636, 5.658)
C27: at (1.087, -0.961, 1.379)
H28: at (0.227, -1.574, -3.781)
H29: at (1.451, -1.952, 1.142)
O30: at (-1.315, -0.341, -4.405)
C31: at (-1.223, -0.860, -1.409)

Bonds of each atom but hydrogen, with their lengths:
C3: H12 1.079, C13 1.392, C20 1.393
C5: H1 1.095, C16 1.519, H25 1.091, C31 1.527
O6: C19 1.211
O8: C9 1.416, C20 1.357
C9: O8 1.416, H11 1.091, H18 1.091, H26 1.084
C13: C3 1.392, C14 1.391, H17 1.083
C14: C13 1.391, C23 1.516, C27 1.397
C16: H4 1.089, C5 1.519, H28 1.098, O30 1.412
C19: H2 1.103, O6 1.211, C23 1.511
C20: C3 1.393, O8 1.357, C21 1.395
C21: H7 1.081, C20 1.395, C27 1.383
C23: C14 1.516, H15 1.096, C19 1.511, C31 1.530
C27: C14 1.397, C21 1.383, H29 1.082
O30: H10 0.964, C16 1.412
C31: C5 1.527, H22 1.090, C23 1.530, H24 1.091

Double bond: O6=C19
Aromatic bonds: C3:C13, C3:C20, C13:C14, C14:C27, C20:C21, C21:C27

C23 [C@H]: H15, C19, C31 anticlockwise seen from C14

SMILES: COc1ccc([C@H](C=O)CCCO)cc1

Atoms in the order of the SMILES: C9, O8, C20, C21, C27, C14, C23, C19, O6, C31, C5, C16, O30, C13, C3

H1: at (1.228, 1.115, -1.167)
C2: at (-0.235, 0.150, 1.181)
C3: at (-2.046, 1.916, 1.320)
C4: at (-0.903, 1.311, 0.552)
O5: at (1.717, 0.293, -1.296)
C6: at (1.396, -2.046, -1.417)
H7: at (-2.486, 2.729, 0.751)
C8: at (0.508, -0.745, 0.514)
H9: at (0.723, -2.873, -1.196)
O10: at (-0.550, 1.768, -0.523)
H11: at (-0.393, 0.022, 2.245)
C12: at (0.794, -0.733, -0.970)
H13: at (-1.684, 2.290, 2.278)
H14: at (2.342, -2.216, -0.904)
H15: at (-0.147, -0.560, -1.501)
H16: at (-2.798, 1.156, 1.534)
H17: at (0.949, -1.557, 1.085)
H18: at (1.585, -2.022, -2.488)

Bonds of each atom but hydrogen, with their lengths:
C2: C4 1.480, C8 1.341, H11 1.083
C3: C4 1.504, H7 1.086, H13 1.090, H16 1.090
C4: C2 1.480, C3 1.504, O10 1.220
O5: H1 0.965, C12 1.418
C6: H9 1.089, C12 1.512, H14 1.089, H18 1.088
C8: C2 1.341, C12 1.511, H17 1.086
O10: C4 1.220
C12: O5 1.418, C6 1.512, C8 1.511, H15 1.094

Double bonds: C2=C8, C4=O10

C12 [C@H]: H15, C6, O5 anticlockwise seen from C8
C2=C8 Z: C4 and C12 on the same side

SMILES: CC(=O)/C=C\[C@H](C)O

Atoms in the order of the SMILES: C3, C4, O10, C2, C8, C12, C6, O5

C1: at (0.642, 1.644, -1.319)
F2: at (0.317, 0.934, 2.786)
C3: at (2.840, 2.588, -2.748)
H4: at (0.090, -2.983, 1.705)
C5: at (0.543, -0.212, -2.853)
H6: at (0.593, -1.707, 0.589)
H7: at (1.091, 2.559, -0.968)
C8: at (-1.069, -0.057, -1.051)
C9: at (-0.833, -1.096, 3.174)
O10: at (2.218, 1.385, -3.156)
H11: at (-1.004, -1.639, -2.503)
C12: at (-0.549, -0.716, -2.166)
F13: at (1.511, -0.847, 2.945)
N14: at (-1.117, -1.300, 1.778)
O15: at (-2.717, 0.302, 1.862)
C16: at (1.147, 0.973, -2.429)
C17: at (0.400, -0.245, 3.399)
C18: at (-0.460, 1.124, -0.643)
H19: at (-3.156, -0.036, -0.519)
H20: at (-0.841, 1.652, 0.222)
H21: at (-2.437, -1.641, -0.590)
H22: at (2.147, 3.429, -2.801)
H23: at (-1.674, -0.576, 3.625)
H24: at (0.945, -0.719, -3.718)
C25: at (-2.257, -0.607, -0.296)
H26: at (-0.831, -2.691, 0.234)
H27: at (-0.670, -2.048, 3.677)
C28: at (-0.267, -2.211, 1.027)
F29: at (0.577, -0.021, 4.705)
H30: at (3.661, 2.751, -3.439)
C31: at (-2.068, -0.494, 1.203)
H32: at (3.231, 2.505, -1.731)

Bonds of each atom but hydrogen, with their lengths:
C1: H7 1.078, C16 1.392, C18 1.393
F2: C17 1.331
C3: O10 1.414, H22 1.091, H30 1.085, H32 1.093
C5: C12 1.385, C16 1.396, H24 1.080
C8: C12 1.396, C18 1.390, C25 1.511
C9: N14 1.439, C17 1.515, H23 1.087, H27 1.089
O10: C3 1.414, C16 1.358
C12: C5 1.385, C8 1.396, H11 1.083
F13: C17 1.343
N14: C9 1.439, C28 1.455, C31 1.373
O15: C31 1.220
C16: C1 1.392, C5 1.396, O10 1.358
C17: F2 1.331, C9 1.515, F13 1.343, F29 1.337
C18: C1 1.393, C8 1.390, H20 1.083
C25: C8 1.511, H19 1.088, H21 1.090, C31 1.515
C28: H4 1.088, H6 1.089, N14 1.455, H26 1.085
F29: C17 1.337
C31: N14 1.373, O15 1.220, C25 1.515

Double bond: O15=C31
Aromatic bonds: C1:C16, C1:C18, C5:C12, C5:C16, C8:C12, C8:C18

SMILES: COc1ccc(CC(=O)N(C)CC(F)(F)F)cc1

Atoms in the order of the SMILES: C3, O10, C16, C1, C18, C8, C25, C31, O15, N14, C28, C9, C17, F13, F2, F29, C12, C5